## Geometry and vibrations, calculated (isolated molecules, Å, at the energy minimum)

### C=C(C)/C(C)=C\O, C6H10O

17
C=C(C)/C(C)=C\O C6H10O
H -2.35 -0.60 -0.00
H 0.79 2.12 0.29
H 2.22 -0.03 -0.79
O -0.78 -1.29 2.15
H 1.21 -1.02 -1.82
H -1.33 -0.53 1.91
C 0.10 1.82 -0.50
H -0.65 2.59 -0.63
C 0.36 -0.63 0.12
C 0.19 -1.41 1.21
H -2.52 1.21 -0.36
C -1.88 0.37 -0.17
H 0.68 1.74 -1.42
C -0.54 0.50 -0.18
H 0.87 -2.21 1.44
C 1.53 -0.87 -0.79
H 2.09 -1.76 -0.47

Frequencies (harmonic, cm-1): 67, 178, 205, 211, 246, 296, 322, 417, 464, 529, 602, 624, 716, 764, 894, 927, 958, 1010, 1026, 1066, 1074, 1165, 1183, 1282, 1357, 1406, 1421, 1427, 1451, 1485, 1489, 1503, 1512, 1672, 1710, 3028, 3036, 3088, 3102, 3119, 3130, 3140, 3203, 3230, 3746
Zero-point energy: 92.2 kcal/mol
Entropy at 298.15 K (vibrations below 60 cm^-1 counted as 60): 364.8 J/(mol K)
Rotational constants (GHz): 3.189, 2.361, 1.577

### propargylcyclobutane, C#CCC1CCC1, C7H10

17
C#CCC1CCC1 C7H10
H 0.84 -1.04 0.93
C 1.19 -0.70 -0.05
H -2.07 -0.06 3.25
C 0.48 -1.48 -1.18
H -1.02 -0.06 -2.14
H 0.17 -2.50 -0.98
C -0.61 -0.38 -1.18
H 1.06 -1.46 -2.10
C -1.50 0.40 2.48
H -1.42 -0.63 -0.50
H 0.79 2.06 1.00
C -0.86 0.94 1.62
C -0.07 1.56 0.55
H 0.99 1.10 -1.25
H -0.67 2.33 0.07
C 0.41 0.56 -0.49
H 2.28 -0.66 -0.05

Frequencies (harmonic, cm-1): 95, 106, 190, 294, 335, 365, 561, 638, 645, 657, 753, 776, 875, 894, 922, 938, 970, 988, 1078, 1106, 1150, 1196, 1247, 1251, 1263, 1268, 1278, 1316, 1337, 1390, 1476, 1484, 1491, 1520, 2173, 3035, 3058, 3061, 3064, 3069, 3076, 3116, 3121, 3135, 3466
Zero-point energy: 93.3 kcal/mol
Entropy at 298.15 K (vibrations below 60 cm^-1 counted as 60): 348.6 J/(mol K)
Rotational constants (GHz): 4.989, 1.791, 1.673